Computed electron affinities of radicals (isolated molecules, 298.15 K, machine-learned potential, ±0.4 kcal/mol):

radical	anion	electron affinity (kcal/mol)
C=CC(F)C[S]	C=CC(F)C[S-]	55.8